## Acidities of CN(C)C=CC(=O)O, calculated (gas phase, 298.15 K, from a machine-learned potential, ±0.5 kcal/mol)

ion formed: atom; deprotonation enthalpy (kcal/mol)
CN(C)C=CC(=O)[O-]: O; 350.9